Conformers of C/N=C(/CSC)c1ccc(F)cc1 (calculated, isolated molecules, atoms numbered as in the SMILES, hydrogens last, from a machine-learned potential, ±0.1 kcal/mol):

| conformer | shape | ΔE (kcal/mol) |
| --- | --- | --- |
| 1 | N2-C3-C4-S5 -101°; C3-C4-S5-C6 72°; N2-C3-C7-C8 -110° | 0.00 |
| 2 | N2-C3-C4-S5 113°; C3-C4-S5-C6 91°; N2-C3-C7-C8 -70° | 0.88 |
| 3 | N2-C3-C4-S5 -119°; C3-C4-S5-C6 178°; N2-C3-C7-C8 -123° | 2.21 |
| 4 | N2-C3-C4-S5 110°; C3-C4-S5-C6 171°; N2-C3-C7-C8 118° | 2.24 |
| 5 | N2-C3-C4-S5 -93°; C3-C4-S5-C6 -168°; N2-C3-C7-C8 121° | 2.52 |